Tautomeric equilibria, calculated (isolated molecules, 298.15 K, ±0.02 eV)

tautomer A	tautomer B	ΔH (A to B) (eV)	ΔG (A to B) (eV)	B at equilibrium (%)
CC(C)C1C=C(O)N(S(C)(=O)=O)C1	CC(C)C1CC(=O)N(S(C)(=O)=O)C1	-0.856	-0.870	>99
CC(C)C1C=C(O)N(S)C1	CC(C)C1CC(=O)N(S)C1	-0.926	-0.970	>99